**Isomers, calculated (gas phase, 298.15 K)**

C10H17NO4S (±1.1 kJ/mol):

isomer	relative enthalpy (kJ/mol)
CC(=O)N[C@H]1C[C@H](S(C)(=O)=O)CC[C@H]1C=O	5
CC(=O)N[C@H]1C[C@H](S(C)(=O)=O)CC[C@@H]1C=O	8
CC(=O)N[C@H]1C[C@@H](S(C)(=O)=O)CC[C@@H]1C=O	6
CC(=O)N[C@H]1C[C@@H](S(C)(=O)=O)CC[C@H]1C=O	0

C16H25NO2S (±1.3 kJ/mol):

isomer	relative enthalpy (kJ/mol)
O=C(O[C@H]1CCCCN1)[C@@H]1[C@H]2CC[C@H]2[C@@H]2SCCC[C@H]21	4
O=C(O[C@H]1CCCCN1)[C@@H]1[C@H]2CC[C@H]2[C@@H]2SCCC[C@@H]21	6
O=C(O[C@H]1CCCCN1)[C@H]1[C@@H]2CC[C@@H]2[C@@H]2SCCC[C@H]21	0
O=C(O[C@H]1CCCCN1)[C@H]1[C@H]2CCCS[C@H]2[C@H]2CC[C@H]21	30

C7H13F2N (±1.9 kJ/mol):

isomer	relative enthalpy (kJ/mol)
CCN(CC(F)F)C1CC1	165
N[C@H]1CCCC[C@@H]1C(F)F	0
C[C@H]1CNCC[C@@H]1C(F)F	32
C[C@H]1CNC[C@@H](C(F)F)C1	26

C6H14FNO (±1.7 kJ/mol):

isomer	relative enthalpy (kJ/mol)
NC[C@H](CCO)CCF	53
CC(C)(C)[C@](N)(O)CF	0

C11H12O (±2 kJ/mol):

isomer	relative enthalpy (kJ/mol)
C[C@H](C=O)/C=C/c1ccccc1	0
C=COC/C=C/c1ccccc1	78
C=CCO/C=C\c1ccccc1	84
C=CC/C=C\Oc1ccccc1	87
C=C[C@H](C#CC)O/C=C/C#CC	397
C=C(C)/C=C/Oc1ccccc1	58
C=C[C@H](C=O)c1ccc(C)cc1	15
C=C/C=C/c1ccc(OC)cc1	61
O=CC/C=C/Cc1ccccc1	15
C#CC[C@H](C=C)O/C=C\C#CC	399
C=C[C@H](O)/C=C/c1ccccc1	51
C=CO[C@H](C=C)c1ccccc1	87

C13H16ClNO (±1.1 kJ/mol):

isomer	relative enthalpy (kJ/mol)
C=C[C@H](CCl)N/C=C\c1ccc(OC)cc1	1
C=C[C@H](CCl)N/C=C/c1ccc(OC)cc1	0